**Tautomeric equilibria (computed, isolated molecules, 298.15 K, machine-learned potential, ±2 kJ/mol)**

tautomer A: tautomer B | ΔH (A to B) (kJ/mol) | ΔG (A to B) (kJ/mol) | B at equilibrium (%)
- CC(O)=C1CC(Cl)CO1: CC(=O)C1CC(Cl)CO1 | -32 | -32 | >99
- C=C(O)C1CC(Cl)CO1: CC(=O)C1CC(Cl)CO1 | -51 | -52 | >99
- CN(C)C1=CC2=CC=CC(C=O)C2=N1: CN(C)c1cc2cccc(C=O)c2[nH]1 | -155 | -150 | >99
- CN(C)C1=Cc2cccc(=CO)c2=N1: CN(C)c1cc2cccc(C=O)c2[nH]1 | -79 | -80 | >99